Geometry (calculated, isolated molecules, Å, at the energy minimum)

26
C11H12O3
H -3.034 -0.483 0.518
C 0.217 2.541 0.212
C -2.093 -0.677 1.012
H 1.718 3.537 -0.862
C -0.226 -1.729 -1.898
H 0.279 -2.630 -1.548
O 0.452 0.531 -1.655
H -2.752 -0.055 2.946
C -0.698 -0.689 2.981
C 1.412 1.588 -1.778
H 1.311 -1.375 2.682
H -0.391 1.656 0.335
H 2.413 1.178 -1.643
C 1.116 2.641 -0.764
H 1.038 -1.796 0.290
H -0.566 -0.499 4.036
C 0.353 -1.180 2.221
C -1.924 -0.440 2.367
H -0.659 -1.945 -2.873
C 0.198 -1.425 0.857
C -1.030 -1.168 0.256
O 1.889 -0.902 -2.636
H 0.080 3.352 0.912
H 1.358 1.989 -2.791
C 0.836 -0.661 -2.104
O -1.296 -1.359 -1.071
SMILES: C=CCOC(=O)COc1ccccc1